Vibrations of FCO/C=C\OC(F)(F)F, C4H4F4O2, computed (gas phase, harmonic)

Vibrational wavenumbers, cm⁻¹: 7, 18, 87, 88, 138, 215, 315, 424, 445, 521, 538, 610, 628, 664, 715, 780, 865, 906, 1017, 1058, 1132, 1181, 1207, 1218, 1274, 1287, 1323, 1341, 1421, 1459, 1540, 1771, 3062, 3168, 3213, 3252
Zero-point energy: 55.6 kcal/mol
Entropy at 298.15 K (vibrations below 60 cm^-1 counted as 60): 415.3 J/(mol K)
Rotational constants (GHz): 3.866, 0.491, 0.481